## Isomers (computed, isolated molecules, 298.15 K)

### C6H10O4 (±0.5 kcal/mol)

isomer: ΔH relative to the lowest isomer listed (kcal/mol)
CC(=O)CCOCC(=O)O: 0.0
O=C(OCC1CC1)C(O)O: 19.8
COC(=O)CO/C=C\CO: 29.2

### C13H19N5O4 (±0.3 kcal/mol)

COc1c(/C=N/[C@@H]2C[C@H](NN)NO2)cccc1CO/C=N\O: 0.0
COc1c(/C=N/[C@@H]2C[C@@H](NN)NO2)cccc1CO/C=N\O: 0.9
COc1c(/C=N/[C@@H]2C[C@H](NN)NO2)cccc1CO/C=N/O: 0.9
COc1c(/C=N\[C@@H]2C[C@@H](NN)NO2)cccc1CO/C=N\O: 3.7

### C12H18O2 (±0.2 kcal/mol)

C=C[C@@H](OC/C=C/[C@H]1CO1)C1CCC1: 0.0
C=C[C@@H](OC/C=C/[C@@H]1CO1)C1CCC1: 0.7
C=C[C@@H](OC/C=C\[C@@H]1CO1)C1CCC1: 1.5
C=C[C@@H](OC/C=C\[C@H]1CO1)C1CCC1: 2.2

### C8H15BO2 (±0.2 kcal/mol)

OB(O)[C@@H]1C[C@@H]2CCCC[C@@H]21: 0.0
OB(O)[C@@H]1C[C@H]2CCCC[C@H]21: 0.9
OB(O)[C@@H]1C[C@H]2CCCC[C@@H]21: 3.9
OB(O)[C@@H]1C[C@@H]2CCCC[C@H]21: 5.6

### C8H15NO2 (±0.2 kcal/mol)

CC/C(=N\CCC(C)=O)OC: 0.0
CC/C(=N/CCC(C)=O)OC: 4.0

### C7H14BN5O2S4 (±0.3 kcal/mol)

NCS[C@@]1(S)NCS[C@H](B(O)O)[C@@H]1Cc1nnsn1: 0.0
NCS[C@@]1(S)NCS[C@H](B(O)O)[C@H]1Cc1nnsn1: 0.5
NCS[C@@]1(S)NCS[C@@H](B(O)O)[C@@H]1Cc1nnsn1: 1.8
NCS[C@@]1(S)NCS[C@@H](B(O)O)[C@H]1Cc1nnsn1: 3.2

### C11H14O2 (±0.2 kcal/mol)

CC/C(O)=C/c1ccc(OC)cc1: 0.0
CC/C(O)=C\c1ccc(OC)cc1: 2.0

### C11H14O2 (±0.2 kcal/mol)

O[C@@H]1C[C@@H](Cc2ccccc2)CO1: 0.0
O[C@@H]1C[C@H](Cc2ccccc2)CO1: 0.2